# Calculated bond strengths (gas phase, 298.15 K, some bonds left out, from a machine-learned potential, ±0.03 eV)

## CC(C)(C)c1cc(-c2ccccc2)on1

bond: radicals formed, bond dissociation enthalpy (eV)
C-C: methyl radical ([CH3]) + C[C](C)c1cc(-c2ccccc2)on1, 3.385
C-C: tert-butyl radical (C[C](C)C) + [c]1cc(-c2ccccc2)on1, 4.614
C-C: CC(C)(C)c1c[c]on1 + phenyl radical ([c]1ccccc1), 5.461
C-H: [CH2]C(C)(C)c1cc(-c2ccccc2)on1 + hydrogen atom ([H]), 4.450
C-H: CC(C)(C)c1[c]c(-c2ccccc2)on1 + hydrogen atom ([H]), 5.212
C-H: CC(C)(C)c1cc(-c2[c]cccc2)on1 + hydrogen atom ([H]), 4.894
C-H: CC(C)(C)c1cc(-c2c[c]ccc2)on1 + hydrogen atom ([H]), 4.896
C-H: CC(C)(C)c1cc(-c2cc[c]cc2)on1 + hydrogen atom ([H]), 4.902

## COOC1CC(c2ccccc2)CO1

C-O: methyl radical ([CH3]) + [O]OC1CC(c2ccccc2)CO1, 2.996
O-O: methoxy radical (C[O]) + [O]C1CC(c2ccccc2)CO1, 1.684
C-O: CO[O] + [CH]1CC(c2ccccc2)CO1, 3.165
C-C: COOC1C[CH]CO1 + phenyl radical ([c]1ccccc1), 4.387
C-H: COOC1[CH]C(c2ccccc2)CO1 + hydrogen atom ([H]), 4.282
C-H: COOC1C[C](c2ccccc2)CO1 + hydrogen atom ([H]), 3.711
C-H: COOC1CC(c2[c]cccc2)CO1 + hydrogen atom ([H]), 4.889
C-H: COOC1CC(c2c[c]ccc2)CO1 + hydrogen atom ([H]), 4.885
C-H: COOC1CC(c2cc[c]cc2)CO1 + hydrogen atom ([H]), 4.901
C-H: COOC1CC(c2ccccc2)[CH]O1 + hydrogen atom ([H]), 4.123

## C=CC(SC=Cc1ccco1)c1ccccc1

C-C: vinyl radical ([CH]=C) + [CH](SC=Cc1ccco1)c1ccccc1, 3.647
C-S: C=C[CH]c1ccccc1 + [S]C=Cc1ccco1, 1.787
C-S: C=CC([S])c1ccccc1 + [CH]=Cc1ccco1, 3.866
C-C: [CH]=CSC(C=C)c1ccccc1 + [c]1ccco1, 5.517
C-C: C=C[CH]SC=Cc1ccco1 + phenyl radical ([c]1ccccc1), 3.665
C-H: [CH]=CC(SC=Cc1ccco1)c1ccccc1 + hydrogen atom ([H]), 4.834
C-H: C=[C]C(SC=Cc1ccco1)c1ccccc1 + hydrogen atom ([H]), 4.675
C-H: C=C[C](SC=Cc1ccco1)c1ccccc1 + hydrogen atom ([H]), 3.366
C-H: C=CC(S[C]=Cc1ccco1)c1ccccc1 + hydrogen atom ([H]), 4.558
C-H: C=CC(SC=[C]c1ccco1)c1ccccc1 + hydrogen atom ([H]), 4.548
C-H: C=CC(SC=Cc1[c]cco1)c1ccccc1 + hydrogen atom ([H]), 5.163
C-H: C=CC(SC=Cc1c[c]co1)c1ccccc1 + hydrogen atom ([H]), 5.192
C-H: C=CC(SC=Cc1cc[c]o1)c1ccccc1 + hydrogen atom ([H]), 5.189
C-H: C=CC(SC=Cc1ccco1)c1[c]cccc1 + hydrogen atom ([H]), 4.895
C-H: C=CC(SC=Cc1ccco1)c1c[c]ccc1 + hydrogen atom ([H]), 4.888
C-H: C=CC(SC=Cc1ccco1)c1cc[c]cc1 + hydrogen atom ([H]), 4.898

## CS(=O)(=O)C1CN=NN1

C-S: methyl radical ([CH3]) + O=[S](=O)C1CN=NN1, 3.039
C-S: C[S](=O)=O + [CH]1CN=NN1, 2.708
C-H: [CH2]S(=O)(=O)C1CN=NN1 + hydrogen atom ([H]), 4.540
C-H: CS(=O)(=O)[C]1CN=NN1 + hydrogen atom ([H]), 3.935
C-H: CS(=O)(=O)C1[CH]N=NN1 + hydrogen atom ([H]), 3.580
N-H: CS(=O)(=O)C1CN=N[N]1 + hydrogen atom ([H]), 4.130

## CC(C)c1ccccc1-c1ccccc1

C-C: methyl radical ([CH3]) + C[CH]c1ccccc1-c1ccccc1, 3.278
C-C: isopropyl radical (C[CH]C) + [c]1ccccc1-c1ccccc1, 4.261
C-C: CC(C)c1[c]cccc1 + phenyl radical ([c]1ccccc1), 4.983
C-H: [CH2]C(C)c1ccccc1-c1ccccc1 + hydrogen atom ([H]), 4.429
C-H: C[C](C)c1ccccc1-c1ccccc1 + hydrogen atom ([H]), 3.837
C-H: CC(C)c1[c]cccc1-c1ccccc1 + hydrogen atom ([H]), 4.823
C-H: CC(C)c1c[c]ccc1-c1ccccc1 + hydrogen atom ([H]), 4.878
C-H: CC(C)c1cc[c]cc1-c1ccccc1 + hydrogen atom ([H]), 4.892
C-H: CC(C)c1ccc[c]c1-c1ccccc1 + hydrogen atom ([H]), 4.885
C-H: CC(C)c1ccccc1-c1[c]cccc1 + hydrogen atom ([H]), 4.864
C-H: CC(C)c1ccccc1-c1c[c]ccc1 + hydrogen atom ([H]), 4.878
C-H: CC(C)c1ccccc1-c1cc[c]cc1 + hydrogen atom ([H]), 4.894

## FC(F)(F)C=CCCl

C-F: fluorine atom ([F]) + F[C](F)C=CCCl, 5.000
C-C: F[C](F)F + [CH]=CCCl, 4.748
C-C: [CH]=CC(F)(F)F + [CH2]Cl, 4.358
C-Cl: [CH2]C=CC(F)(F)F + chlorine atom ([Cl]), 2.996
C-H: FC(F)(F)[C]=CCCl + hydrogen atom ([H]), 4.969
C-H: FC(F)(F)C=[C]CCl + hydrogen atom ([H]), 4.760
C-H: FC(F)(F)C=C[CH]Cl + hydrogen atom ([H]), 3.642

## Brc1ccc2cccc(C3CC3)c2c1

C-Br: bromine atom ([Br]) + [c]1ccc2cccc(C3CC3)c2c1, 3.573
C-C: Brc1ccc2ccc[c]c2c1 + [CH]1CC1, 4.897
C-H: Brc1[c]cc2cccc(C3CC3)c2c1 + hydrogen atom ([H]), 4.951
C-H: Brc1c[c]c2cccc(C3CC3)c2c1 + hydrogen atom ([H]), 4.903
C-H: Brc1ccc2[c]ccc(C3CC3)c2c1 + hydrogen atom ([H]), 4.917
C-H: Brc1ccc2c[c]cc(C3CC3)c2c1 + hydrogen atom ([H]), 4.890
C-H: Brc1ccc2cc[c]c(C3CC3)c2c1 + hydrogen atom ([H]), 4.887
C-H: Brc1ccc2cccc([C]3CC3)c2c1 + hydrogen atom ([H]), 4.131
C-H: Brc1ccc2cccc(C3[CH]C3)c2c1 + hydrogen atom ([H]), 4.715
C-H: Brc1[c]c2c(C3CC3)cccc2cc1 + hydrogen atom ([H]), 4.937

## CC(=O)OC1CC(CO)CCC1C(C)=O

C-C: methyl radical ([CH3]) + CC(=O)C1CCC(CO)CC1O[C]=O, 4.075
C-O: acetyl radical (C[C]=O) + CC(=O)C1CCC(CO)CC1[O], 4.386
C-O: CC([O])=O + CC(=O)C1[CH]CC(CO)CC1, 3.963
C-C: CC(=O)OC1C[CH]CCC1C(C)=O + [CH2]O, 3.742
C-O: [CH2]C1CCC(C(C)=O)C(OC(C)=O)C1 + hydroxyl radical ([OH]), 4.089
C-C: CC(=O)OC1[CH]CCC(CO)C1 + acetyl radical (C[C]=O), 3.630
C-C: CC(=O)OC1CC(CO)CCC1[C]=O + methyl radical ([CH3]), 3.713
C-H: [CH2]C(=O)OC1CC(CO)CCC1C(C)=O + hydrogen atom ([H]), 4.301
C-H: CC(=O)O[C]1CC(CO)CCC1C(C)=O + hydrogen atom ([H]), 4.340
C-H: CC(=O)OC1[CH]C(CO)CCC1C(C)=O + hydrogen atom ([H]), 4.366
C-H: CC(=O)OC1C[C](CO)CCC1C(C)=O + hydrogen atom ([H]), 4.275
C-H: CC(=O)OC1CC([CH]O)CCC1C(C)=O + hydrogen atom ([H]), 4.130
O-H: CC(=O)OC1CC(C[O])CCC1C(C)=O + hydrogen atom ([H]), 4.529
C-H: CC(=O)OC1CC(CO)[CH]CC1C(C)=O + hydrogen atom ([H]), 4.276
C-H: CC(=O)OC1CC(CO)C[CH]C1C(C)=O + hydrogen atom ([H]), 4.325
C-H: CC(=O)OC1CC(CO)CC[C]1C(C)=O + hydrogen atom ([H]), 3.935
C-H: [CH2]C(=O)C1CCC(CO)CC1OC(C)=O + hydrogen atom ([H]), 4.242